## Vibrations, computed (gas phase, harmonic)

### CCO[C@](O)(Cc1nnc(N(C)C)c2c(Cl)c(Cl)n(CN)c12)OC, C14H21Cl2N5O3

Harmonic vibrations (cm^-1): 18, 29, 45, 58, 66, 72, 75, 92, 97, 112, 116, 129, 132, 166, 173, 182, 209, 212, 218, 238, 252, 260, 270, 290, 295, 303, 327, 340, 362, 364, 395, 408, 410, 424, 460, 530, 534, 568, 591, 607, 611, 638, 649, 688, 720, 752, 780, 789, 796, 803, 804, 824, 844, 904, 948, 957, 1009, 1033, 1070, 1081, 1084, 1090, 1109, 1123, 1126, 1133, 1137, 1160, 1178, 1187, 1202, 1205, 1216, 1224, 1241, 1255, 1288, 1298, 1336, 1339, 1356, 1365, 1398, 1410, 1417, 1423, 1439, 1445, 1449, 1459, 1465, 1474, 1485, 1491, 1493, 1498, 1500, 1501, 1504, 1507, 1519, 1521, 1530, 1533, 1547, 1595, 1603, 1660, 2989, 3014, 3024, 3041, 3048, 3062, 3067, 3096, 3098, 3108, 3110, 3120, 3132, 3139, 3141, 3147, 3155, 3164, 3442, 3513, 3605
Zero-point energy: 950.1 kJ/mol
Entropy at 298.15 K (vibrations below 60 cm^-1 counted as 60): 713.2 J/(mol K)
Rotational constants (GHz): 0.285, 0.143, 0.106

### CCO[C@](O)(F)[C@H](/C=N\O)c1nnon1, C6H9FN4O4

Harmonic vibrations (cm^-1): 38, 54, 56, 64, 86, 105, 145, 166, 212, 232, 270, 303, 331, 339, 382, 405, 438, 456, 528, 564, 580, 663, 676, 687, 733, 774, 796, 822, 881, 884, 931, 942, 958, 1020, 1046, 1060, 1090, 1123, 1128, 1151, 1208, 1219, 1274, 1279, 1334, 1344, 1371, 1380, 1397, 1422, 1451, 1472, 1495, 1510, 1526, 1587, 1706, 3050, 3083, 3102, 3124, 3133, 3153, 3218, 3752, 3841
Zero-point energy: 457.9 kJ/mol
Entropy at 298.15 K (vibrations below 60 cm^-1 counted as 60): 510.7 J/(mol K)
Rotational constants (GHz): 0.986, 0.430, 0.349

### CCO[C@](O)(F)[C@@H](/C=N\O)c1nnon1, C6H9FN4O4

Harmonic vibrations (cm^-1): 28, 52, 62, 72, 94, 113, 134, 175, 204, 250, 256, 314, 318, 350, 365, 413, 434, 468, 519, 567, 583, 662, 677, 691, 705, 774, 825, 832, 866, 898, 920, 950, 968, 1040, 1052, 1068, 1087, 1130, 1144, 1190, 1194, 1218, 1272, 1312, 1322, 1325, 1348, 1384, 1400, 1426, 1463, 1473, 1494, 1511, 1536, 1600, 1708, 3053, 3064, 3107, 3113, 3135, 3144, 3210, 3740, 3840
Zero-point energy: 458.4 kJ/mol
Entropy at 298.15 K (vibrations below 60 cm^-1 counted as 60): 508.6 J/(mol K)
Rotational constants (GHz): 0.658, 0.555, 0.384

### CCO[C@](O)(F)c1cc(S(=O)(=O)Nc2c[nH]cn2)ccc1N, C12H15FN4O4S

Harmonic vibrations (cm^-1): 10, 20, 35, 44, 54, 79, 94, 106, 117, 139, 167, 210, 229, 257, 268, 279, 296, 310, 332, 346, 356, 374, 395, 417, 427, 438, 479, 492, 517, 524, 530, 552, 568, 589, 629, 650, 657, 660, 697, 706, 753, 762, 774, 793, 823, 829, 840, 876, 905, 930, 943, 947, 980, 1003, 1032, 1076, 1090, 1091, 1107, 1126, 1144, 1146, 1166, 1177, 1189, 1201, 1232, 1236, 1277, 1307, 1322, 1335, 1343, 1355, 1397, 1406, 1422, 1440, 1443, 1477, 1481, 1494, 1506, 1523, 1532, 1536, 1625, 1627, 1658, 1679, 3043, 3051, 3089, 3132, 3138, 3178, 3216, 3218, 3266, 3299, 3565, 3587, 3681, 3700, 3811
Zero-point energy: 743.9 kJ/mol
Entropy at 298.15 K (vibrations below 60 cm^-1 counted as 60): 624.6 J/(mol K)
Rotational constants (GHz): 0.386, 0.203, 0.174

### CCO[C@](O)(NC(=O)Oc1nnno1)C(=O)[C@H]1C[C@H](CF)CO1, C11H15FN4O7

Harmonic vibrations (cm^-1): 13, 19, 29, 35, 38, 50, 59, 70, 86, 94, 109, 115, 126, 184, 193, 224, 253, 266, 281, 304, 331, 335, 356, 362, 374, 433, 435, 462, 474, 525, 580, 648, 658, 673, 692, 708, 722, 736, 760, 767, 787, 826, 832, 854, 874, 906, 926, 940, 958, 973, 983, 989, 1012, 1050, 1064, 1076, 1083, 1094, 1120, 1132, 1136, 1148, 1154, 1179, 1199, 1214, 1230, 1246, 1252, 1263, 1302, 1314, 1326, 1335, 1370, 1381, 1387, 1392, 1405, 1420, 1435, 1437, 1462, 1494, 1509, 1510, 1516, 1522, 1525, 1530, 1634, 1799, 1876, 3025, 3050, 3051, 3052, 3089, 3096, 3098, 3112, 3113, 3119, 3133, 3140, 3148, 3641, 3653
Zero-point energy: 756.5 kJ/mol
Entropy at 298.15 K (vibrations below 60 cm^-1 counted as 60): 666.0 J/(mol K)
Rotational constants (GHz): 0.483, 0.118, 0.105

### CCO[C@](O)(NC(=O)Oc1nnno1)C(=O)[C@@H]1C[C@H](CF)CO1, C11H15FN4O7

Harmonic vibrations (cm^-1): 14, 24, 28, 33, 43, 57, 69, 72, 96, 104, 112, 126, 142, 188, 200, 220, 233, 256, 266, 289, 327, 338, 352, 376, 410, 420, 440, 455, 502, 507, 526, 618, 646, 674, 689, 694, 716, 727, 751, 765, 778, 823, 836, 867, 888, 900, 917, 948, 954, 980, 989, 1009, 1051, 1054, 1063, 1082, 1100, 1117, 1135, 1139, 1148, 1160, 1168, 1176, 1192, 1213, 1229, 1249, 1274, 1278, 1298, 1313, 1334, 1344, 1361, 1377, 1388, 1404, 1413, 1419, 1433, 1438, 1452, 1495, 1499, 1508, 1516, 1518, 1528, 1530, 1632, 1796, 1872, 3044, 3048, 3049, 3054, 3063, 3070, 3075, 3101, 3111, 3130, 3135, 3137, 3141, 3640, 3644
Zero-point energy: 756.9 kJ/mol
Entropy at 298.15 K (vibrations below 60 cm^-1 counted as 60): 661.2 J/(mol K)
Rotational constants (GHz): 0.537, 0.121, 0.120